**Computed deprotonation enthalpies of CSc1c(N(C=O)NCN)cc(C)nc1SCN (gas phase, 298.15 K, from a machine-learned potential, ±3 kJ/mol)**

ion formed: atom, deprotonation enthalpy (kJ/mol)
CSc1c(N(C=O)[N-]CN)cc(C)nc1SCN: N, 1485.6
CSc1c(N(C=O)NC[NH-])cc(C)nc1SCN: N, 1578.6